Geometry and vibrations, computed (isolated molecules, Å, at the energy minimum)

C[C@@H]1CC[C@H](SCN)C[C@@H]1N(C)C, C10H22N2S:

35
C[C@@H]1CC[C@H](SCN)C[C@@H]1N(C)C
C 1.961 1.961 -0.307
C 1.484 0.702 -1.025
C 0.494 1.023 -2.148
C -0.856 1.511 -1.636
C -1.449 0.480 -0.686
S -3.051 1.098 -0.086
C -3.941 -0.436 0.217
N -3.408 -1.184 1.348
C -0.487 0.156 0.454
C 0.867 -0.332 -0.068
N 1.773 -0.655 1.038
C 3.047 -1.158 0.549
C 1.201 -1.644 1.940
H 1.142 2.491 0.178
H 2.422 2.645 -1.020
H 2.688 1.718 0.465
H 2.351 0.244 -1.504
H 0.935 1.770 -2.811
H 0.334 0.123 -2.748
H -0.743 2.462 -1.110
H -1.538 1.686 -2.468
H -1.667 -0.435 -1.246
H -3.876 -1.060 -0.674
H -4.982 -0.119 0.331
H -3.476 -0.622 2.187
H -3.959 -2.021 1.498
H -0.958 -0.600 1.075
H -0.342 1.046 1.070
H 0.682 -1.251 -0.661
H 3.657 -1.463 1.397
H 2.925 -2.029 -0.117
H 3.591 -0.388 0.009
H 1.950 -1.917 2.681
H 0.342 -1.242 2.468
H 0.888 -2.560 1.412

Frequencies (harmonic, cm-1): 14, 57, 85, 101, 119, 159, 176, 193, 232, 241, 252, 256, 286, 309, 321, 355, 382, 403, 406, 452, 470, 500, 554, 627, 712, 779, 787, 833, 846, 897, 908, 944, 954, 970, 1003, 1018, 1026, 1065, 1070, 1071, 1098, 1111, 1123, 1141, 1150, 1161, 1176, 1205, 1222, 1236, 1277, 1289, 1293, 1297, 1324, 1340, 1357, 1363, 1376, 1378, 1386, 1397, 1409, 1421, 1442, 1473, 1485, 1490, 1495, 1498, 1499, 1506, 1509, 1515, 1521, 1526, 1641, 2857, 2927, 2935, 3006, 3017, 3018, 3036, 3041, 3048, 3053, 3068, 3080, 3088, 3089, 3092, 3113, 3129, 3134, 3137, 3152, 3486, 3579
Zero-point energy: 838 kJ/mol
Entropy at 298.15 K (vibrations below 60 cm^-1 counted as 60): 509.6 J/(mol K)
Rotational constants (GHz): 0.985, 0.455, 0.341

C[C@@H]1CC[C@H](SCN)C[C@H]1N(C)C, C10H22N2S:

35
C[C@@H]1CC[C@H](SCN)C[C@H]1N(C)C
C -2.398 1.992 0.313
C -1.069 1.371 0.715
C 0.089 2.312 0.380
C 1.441 1.734 0.781
C 1.684 0.365 0.151
S 1.979 0.583 -1.634
C 2.646 -1.059 -2.064
N 3.940 -1.417 -1.534
C 0.514 -0.567 0.458
C -0.835 0.022 0.026
N -1.970 -0.887 0.189
C -2.153 -1.391 1.536
C -1.949 -1.978 -0.764
H -2.524 2.965 0.790
H -2.432 2.139 -0.768
H -3.235 1.354 0.586
H -1.062 1.214 1.800
H 0.077 2.516 -0.695
H -0.065 3.269 0.883
H 2.248 2.417 0.513
H 1.467 1.608 1.867
H 2.605 -0.051 0.565
H 1.923 -1.820 -1.777
H 2.693 -1.044 -3.152
H 4.614 -0.690 -1.734
H 3.904 -1.522 -0.530
H 0.669 -1.541 -0.011
H 0.505 -0.737 1.540
H -0.777 0.226 -1.048
H -3.101 -1.925 1.586
H -1.362 -2.085 1.856
H -2.195 -0.567 2.246
H -1.145 -2.709 -0.583
H -2.896 -2.515 -0.718
H -1.829 -1.582 -1.772

Frequencies (harmonic, cm-1): 11, 57, 67, 80, 112, 171, 196, 204, 216, 242, 248, 255, 288, 315, 340, 352, 375, 397, 426, 448, 468, 491, 540, 612, 683, 724, 783, 838, 845, 861, 893, 898, 938, 966, 976, 1006, 1050, 1071, 1080, 1101, 1111, 1113, 1126, 1136, 1146, 1155, 1185, 1186, 1217, 1246, 1261, 1294, 1312, 1313, 1322, 1334, 1345, 1367, 1381, 1382, 1386, 1400, 1410, 1423, 1444, 1471, 1473, 1483, 1488, 1492, 1495, 1498, 1503, 1509, 1513, 1526, 1668, 2939, 2950, 2994, 3017, 3018, 3024, 3030, 3033, 3039, 3064, 3067, 3072, 3073, 3075, 3083, 3098, 3115, 3122, 3123, 3133, 3509, 3597
Zero-point energy: 837 kJ/mol
Entropy at 298.15 K (vibrations below 60 cm^-1 counted as 60): 512.6 J/(mol K)
Rotational constants (GHz): 0.975, 0.470, 0.373